Conformers (calculated, gas phase, atoms numbered as in the SMILES, hydrogens last, ±0.4 kJ/mol):

**C/C=C\C(=O)CCCl**

| conformer | shape | relative energy (kJ/mol) |
| --- | --- | --- |
| 1 | C2-C3-C4-O5 13°; C3-C4-C6-C7 -179°; C4-C6-C7-Cl8 -179° | 0.00 |
| 2 | C2-C3-C4-O5 16°; C3-C4-C6-C7 163°; C4-C6-C7-Cl8 -73° | 2.49 |
| 3 | C2-C3-C4-O5 -11°; C3-C4-C6-C7 161°; C4-C6-C7-Cl8 -74° | 3.02 |
| 4 | C2-C3-C4-O5 29°; C3-C4-C6-C7 56°; C4-C6-C7-Cl8 60° | 7.38 |

**C1C[C@@H]2CSCOC[C@H]2N1**

| conformer | shape | relative energy (kJ/mol) |
| --- | --- | --- |
| 1 | differs in other angles | 0.00 |
| 2 | differs in other angles | 5.07 |
| 3 | differs in other angles | 5.80 |
| 4 | differs in other angles | 8.48 |
| 5 | differs in other angles | 19.76 |

**COC(=O)c1oc(N)cc1Cc1ccccc1**

| conformer | shape | relative energy (kJ/mol) |
| --- | --- | --- |
| 1 | C1-O2-C3-O4 0°; O2-C3-C5-O6 4°; O6-C7-N8-H21 27°; C9-C10-C11-C12 79°; C10-C11-C12-C13 82° | 0.00 |
| 2 | C1-O2-C3-O4 0°; O2-C3-C5-O6 5°; O6-C7-N8-H21 27°; C9-C10-C11-C12 78°; C10-C11-C12-C13 -102° | 0.05 |
| 3 | C1-O2-C3-O4 1°; O2-C3-C5-O6 4°; O6-C7-N8-H21 -158°; C9-C10-C11-C12 80°; C10-C11-C12-C13 83° | 0.38 |
| 4 | C1-O2-C3-O4 0°; O2-C3-C5-O6 -2°; O6-C7-N8-H21 158°; C9-C10-C11-C12 -52°; C10-C11-C12-C13 108° | 2.01 |

**Sc1cccc(/C=C/Cl)c1**

| conformer | shape | relative energy (kJ/mol) |
| --- | --- | --- |
| 1 | H11-S1-C2-C3 2°; C5-C6-C7-C8 -9° | 0.00 |
| 2 | H11-S1-C2-C3 -10°; C5-C6-C7-C8 -168° | 0.03 |
| 3 | H11-S1-C2-C3 -177°; C5-C6-C7-C8 6° | 0.07 |
| 4 | H11-S1-C2-C3 -178°; C5-C6-C7-C8 -170° | 0.22 |

**Sc1cccc(/C=C\Cl)c1**

| conformer | shape | relative energy (kJ/mol) |
| --- | --- | --- |
| 1 | H11-S1-C2-C3 -179°; C5-C6-C7-C8 159° | 0.00 |
| 2 | H11-S1-C2-C3 0°; C5-C6-C7-C8 158° | 0.76 |
| 3 | H11-S1-C2-C3 5°; C5-C6-C7-C8 20° | 0.80 |
| 4 | H11-S1-C2-C3 177°; C5-C6-C7-C8 -23° | 1.04 |

**FC(F)(F)Cc1nsnc1NC[C@@H]1CCCSC1**

| conformer | shape | relative energy (kJ/mol) |
| --- | --- | --- |
| 1 | F1-C2-C5-C6 61°; C2-C5-C6-N7 101°; N9-C10-N11-C12 -8°; C10-N11-C12-C13 83°; N11-C12-C13-C14 -173°; C12 on C13 equatorial | 0.00 |
| 2 | F1-C2-C5-C6 59°; C2-C5-C6-N7 -101°; N9-C10-N11-C12 10°; C10-N11-C12-C13 -172°; N11-C12-C13-C14 -171°; C12 on C13 equatorial | 0.79 |
| 3 | F1-C2-C5-C6 -59°; C2-C5-C6-N7 -100°; N9-C10-N11-C12 10°; C10-N11-C12-C13 91°; N11-C12-C13-C14 62°; C12 on C13 equatorial | 2.53 |
| 4 | F1-C2-C5-C6 62°; C2-C5-C6-N7 102°; N9-C10-N11-C12 -9°; C10-N11-C12-C13 175°; N11-C12-C13-C14 63°; C12 on C13 equatorial | 3.90 |
| 5 | F1-C2-C5-C6 -62°; C2-C5-C6-N7 -101°; N9-C10-N11-C12 11°; C10-N11-C12-C13 71°; N11-C12-C13-C14 -169° | 18.61 |